Conformers (calculated, gas phase, atoms numbered as in the SMILES, hydrogens last, machine-learned potential, ±0.004 eV)

O=C(c1ccncn1)[C@@H]([C@H]1C[C@H]1CCc1nncs1)C(F)(F)F:

conformer,shape,energy above the lowest (eV)
1,O1-C2-C3-C4 -6°; O1-C2-C9-C10 -46°; C2-C9-C10-C11 -150°; C11-C12-C13-C14 -83°; C12-C13-C14-C15 -64°,0.000
2,O1-C2-C3-C4 8°; O1-C2-C9-C10 114°; C2-C9-C10-C11 -144°; C11-C12-C13-C14 -89°; C12-C13-C14-C15 61°,0.100
3,O1-C2-C3-C4 13°; O1-C2-C9-C10 121°; C2-C9-C10-C11 -138°; C11-C12-C13-C14 -87°; C12-C13-C14-C15 63°,0.108
4,O1-C2-C3-C4 3°; O1-C2-C9-C10 122°; C2-C9-C10-C11 -139°; C11-C12-C13-C14 -81°; C12-C13-C14-C15 -63°,0.125
5,O1-C2-C3-C4 12°; O1-C2-C9-C10 110°; C2-C9-C10-C11 -146°; C11-C12-C13-C14 -85°; C12-C13-C14-C15 178°,0.131

O=C(c1ccncn1)[C@@H]1CCCC[C@@H]2CCCC[C@@H]21:

conformer,shape,energy above the lowest (eV)
1,O1-C2-C3-C4 3°; O1-C2-C9-C10 26°; C13 on C14 axial; C9 on C19 equatorial,0.000
2,O1-C2-C3-C4 8°; O1-C2-C9-C10 22°; C13 on C14 axial; C9 on C19 equatorial,0.025
3,O1-C2-C3-C4 -6°; O1-C2-C9-C10 104°; C13 on C14 axial; C9 on C19 equatorial,0.028
4,O1-C2-C3-C4 2°; O1-C2-C9-C10 24°,0.175
5,O1-C2-C3-C4 10°; O1-C2-C9-C10 -132°; C13 on C14 axial; C9 on C19 equatorial,0.218